## Tautomeric equilibria, calculated (gas phase, 298.15 K, ±0.5 kcal/mol)

| tautomer A | tautomer B | ΔH (A to B) (kcal/mol) | ΔG (A to B) (kcal/mol) | B at equilibrium (%) |
| --- | --- | --- | --- | --- |
| C#CN=C(O)c1c(Br)cnnc1C(=C)CCCO | C#CNC(=O)c1c(Br)cnnc1C(=C)CCCO | -7.8 | -7.9 | >99 |
| CC(O)=NN1CCN(Cl)CC1 | CC(=O)NN1CCN(Cl)CC1 | -3.9 | -4.6 | >99 |
| C=C(O)NN1CCN(Cl)CC1 | CC(=O)NN1CCN(Cl)CC1 | -21.2 | -22.2 | >99 |
| Nc1cccc(C(O)=NCC=O)c1 | Nc1cccc(C(=O)NCC=O)c1 | -14.9 | -15.6 | >99 |
| Nc1cccc(C(=O)NC=CO)c1 | Nc1cccc(C(=O)NCC=O)c1 | -6.6 | -6.4 | >99 |
| Nc1cccc(C(O)=NC=CO)c1 | Nc1cccc(C(=O)NCC=O)c1 | -16.1 | -16.5 | >99 |
| C#CCC1CCC([SiH3])=C1O | C#CCC1CCC([SiH3])C1=O | -8.5 | -8.3 | >99 |
| C#CCC1=C(O)C([SiH3])CC1 | C#CCC1CCC([SiH3])C1=O | -13.3 | -12.5 | >99 |